# Deprotonation enthalpies, computed (isolated molecules, 298.15 K, ±0.6 kcal/mol)

## CC(C)(C)c1ccnc(S(C)(=O)=O)c1

ion formed: atom | deprotonation enthalpy (kcal/mol)
[CH2-]S(=O)(=O)c1cc(C(C)(C)C)ccn1: C | 364.7

## CC(C)(C)c1ccnc(S)c1

CC(C)(C)c1ccnc([S-])c1: S | 340.4